## Acidities of Nc1cccc2cc(S)[nH]c12 (calculated, gas phase, 298.15 K, ±0.02 eV)

ion formed,atom,deprotonation enthalpy (eV)
Nc1cccc2cc([S-])[nH]c12,S,14.381
Nc1cccc2cc(S)[n-]c12,N,14.776
[NH-]c1cccc2cc(S)[nH]c12,N,15.502